Relaxed molecules: computed positions (Å); atoms in the order of the SMILES, hydrogens last

{"atoms": ["C", "C", "C", "C", "C", "C", "C", "C", "C", "C", "C", "C", "H", "H", "H", "H", "H", "H", "H", "H", "H", "H", "H", "H", "H", "H", "H", "H", "H", "H", "H", "H"],
 "positions": [[2.584, 0.323, -4.126], [1.908, 1.24, -3.108], [1.863, 2.675, -3.632], [2.643, 1.19, -1.804], [2.167, 0.788, -0.612], [0.826, 0.317, -0.334], [0.421, -0.067, 0.893], [-0.915, -0.538, 1.19], [-1.322, -0.916, 2.411], [-2.696, -1.403, 2.746], [-3.357, -0.48, 3.769], [-2.643, -2.834, 3.279], [3.617, 0.637, -4.292], [2.065, 0.36, -5.084], [2.597, -0.709, -3.78], [0.884, 0.895, -2.964], [2.875, 3.051, -3.79], [1.363, 3.336, -2.925], [1.334, 2.723, -4.583], [3.676, 1.521, -1.848], [2.84, 0.817, 0.239], [0.113, 0.27, -1.149], [1.125, -0.024, 1.719], [-1.616, -0.579, 0.361], [-0.614, -0.871, 3.236], [-3.291, -1.393, 1.829], [-4.36, -0.83, 4.014], [-2.774, -0.46, 4.691], [-3.428, 0.539, 3.391], [-2.204, -3.512, 2.548], [-2.039, -2.878, 4.187], [-3.644, -3.191, 3.525]]}

Bonds of each atom but hydrogen, with their lengths:
C1: C2 1.528, H13 1.092, H14 1.090, H15 1.089
C2: C1 1.528, C3 1.528, C4 1.498, H16 1.090
C3: C2 1.528, H17 1.091, H18 1.089, H19 1.089
C4: C2 1.498, C5 1.345, H20 1.086
C5: C4 1.345, C6 1.448, H21 1.085
C6: C5 1.448, C7 1.348, H22 1.084
C7: C6 1.348, C8 1.447, H23 1.086
C8: C7 1.447, C9 1.341, H24 1.086
C9: C8 1.341, C10 1.496, H25 1.088
C10: C9 1.496, C11 1.528, C12 1.528, H26 1.093
C11: C10 1.528, H27 1.090, H28 1.091, H29 1.089
C12: C10 1.528, H30 1.089, H31 1.091, H32 1.091

Double bonds: C4=C5, C6=C7, C8=C9

SMILES: CC(C)\C=C/C=C/C=C/C(C)C


{"atoms": ["C", "O", "C", "C", "C", "C", "C", "C", "C", "O", "O", "C", "S", "C", "O", "O", "C", "C", "H", "H", "H", "H", "H", "H", "H", "H", "H", "H", "H", "H", "H", "H"],
 "positions": [[1.023, -2.589, -3.027], [1.303, -2.906, -1.675], [1.378, -1.868, -0.805], [1.182, -0.535, -1.154], [1.266, 0.449, -0.173], [1.549, 0.131, 1.152], [1.676, 1.164, 2.186], [0.944, 2.274, 2.349], [-0.269, 2.678, 1.607], [-0.538, 3.813, 1.318], [-1.108, 1.628, 1.37], [-2.322, 1.933, 0.718], [-2.471, 0.955, -0.771], [-2.237, -0.695, -0.192], [-1.386, 1.29, -1.644], [-3.827, 1.112, -1.207], [1.773, -1.213, 1.478], [1.675, -2.205, 0.52], [0.054, -2.099, -3.125], [1.796, -1.946, -3.448], [1.007, -3.536, -3.557], [0.945, -0.243, -2.164], [1.114, 1.48, -0.463], [2.499, 1.026, 2.881], [1.244, 3.005, 3.086], [-3.158, 1.684, 1.368], [-2.368, 2.975, 0.404], [-1.246, -0.779, 0.248], [-3.022, -0.93, 0.523], [-2.322, -1.33, -1.07], [2.014, -1.481, 2.498], [1.833, -3.244, 0.769]]}

Bonds of each atom but hydrogen, with their lengths:
C1: O2 1.417, H19 1.090, H20 1.090, H21 1.085
O2: C1 1.417, C3 1.356
C3: O2 1.356, C4 1.392, C18 1.399
C4: C3 1.392, C5 1.392, H22 1.078
C5: C4 1.392, C6 1.392, H23 1.082
C6: C5 1.392, C7 1.467, C17 1.401
C7: C6 1.467, C8 1.340, H24 1.086
C8: C7 1.340, C9 1.478, H25 1.081
C9: C8 1.478, O10 1.202, O11 1.365
O10: C9 1.202
O11: C9 1.365, C12 1.411
C12: O11 1.411, S13 1.788, H26 1.088, H27 1.089
S13: C12 1.788, C14 1.764, O15 1.432, O16 1.433
C14: S13 1.764, H28 1.088, H29 1.088, H30 1.087
O15: S13 1.432
O16: S13 1.433
C17: C6 1.401, C18 1.383, H31 1.082
C18: C3 1.399, C17 1.383, H32 1.080

Double bonds: C7=C8, C9=O10, S13=O15, S13=O16
Aromatic bonds: C3:C4, C3:C18, C4:C5, C5:C6, C6:C17, C17:C18

SMILES: COc1ccc(/C=C\C(=O)OCS(C)(=O)=O)cc1


{"atoms": ["C", "C", "C", "C", "C", "C", "C", "C", "C", "C", "C", "O", "H", "H", "H", "H", "H", "H", "H", "H", "H", "H", "H", "H", "H", "H"],
 "positions": [[-2.335, 4.523, 2.794], [-1.765, 3.336, 2.592], [-2.379, 2.227, 1.787], [-1.537, 1.874, 0.598], [-0.949, 0.684, 0.413], [-0.124, 0.361, -0.731], [0.464, -0.837, -0.916], [1.281, -1.139, -2.073], [1.926, -2.293, -2.316], [1.935, -3.476, -1.444], [3.096, -4.373, -1.421], [1.915, -4.744, -2.126], [-3.309, 4.754, 2.382], [-1.847, 5.289, 3.378], [-0.785, 3.135, 3.012], [-2.499, 1.339, 2.412], [-3.375, 2.536, 1.461], [-1.39, 2.655, -0.142], [-1.09, -0.098, 1.154], [0.02, 1.14, -1.473], [0.316, -1.605, -0.166], [1.373, -0.344, -2.804], [2.5, -2.396, -3.23], [1.31, -3.455, -0.561], [3.947, -4.14, -2.048], [3.302, -4.951, -0.529]]}

Bonds of each atom but hydrogen, with their lengths:
C1: C2 1.332, H13 1.082, H14 1.080
C2: C1 1.332, C3 1.502, H15 1.085
C3: C2 1.502, C4 1.499, H16 1.093, H17 1.093
C4: C3 1.499, C5 1.340, H18 1.086
C5: C4 1.340, C6 1.447, H19 1.087
C6: C5 1.447, C7 1.347, H20 1.085
C7: C6 1.347, C8 1.448, H21 1.084
C8: C7 1.448, C9 1.344, H22 1.084
C9: C8 1.344, C10 1.470, H23 1.084
C10: C9 1.470, C11 1.467, O12 1.440, H24 1.082
C11: C10 1.467, O12 1.425, H25 1.082, H26 1.083
O12: C10 1.440, C11 1.425

Double bonds: C1=C2, C4=C5, C6=C7, C8=C9

SMILES: C=CC/C=C/C=C/C=C\[C@@H]1CO1


{"atoms": ["N", "C", "C", "O", "C", "C", "F", "H", "H", "H", "H", "H", "H"],
 "positions": [[-0.765, -1.793, 0.595], [-0.678, -0.551, 0.321], [-1.839, 0.01, -0.441], [-1.9, 1.167, -0.782], [0.452, 0.381, 0.647], [1.347, 0.609, -0.553], [1.94, -0.593, -0.916], [0.061, -2.114, 1.099], [-2.628, -0.723, -0.665], [1.041, -0.027, 1.467], [0.045, 1.347, 0.949], [2.143, 1.312, -0.314], [0.782, 0.975, -1.408]]}

Bonds of each atom but hydrogen, with their lengths:
N1: C2 1.275, H8 1.019
C2: N1 1.275, C3 1.498, C5 1.501
C3: C2 1.498, O4 1.208, H9 1.100
O4: C3 1.208
C5: C2 1.501, C6 1.514, H10 1.089, H11 1.091
C6: C5 1.514, F7 1.389, H12 1.089, H13 1.088
F7: C6 1.389

Double bonds: N1=C2, C3=O4

SMILES: N=C(C=O)CCF